## Calculated bonds broken and formed (isolated molecules, 298.15 K, bond dissociation enthalpies in kJ/mol, machine-learned potential, ±2 kJ/mol)

C#CC=CCC(F)(F)F + hydrogen peroxide (OO) → OCC(F)(F)F + C#CC=CO; broken C-C in C#CC=CCC(F)(F)F 444.4, O-O in hydrogen peroxide (OO) 209.5; formed C-O in OCC(F)(F)F 397.9, C-O in C#CC=CO 481.5; ΔH 653.9 - 879.4 = -225.5 kJ/mol